Calculated conformers (isolated molecules, atoms numbered as in the SMILES, hydrogens last, ±0.004 eV):

N/C(O)=C/C(=O)Cc1ccc(F)cc1

conformer: shape | energy above the lowest (eV)
1: H15-N1-C2-O3 170°; N1-C2-O3-H17 179°; C2-C4-C5-O6 0°; C4-C5-C7-C8 96°; C5-C7-C8-C9 -115°; hydrogen bond O3-H···O6 1.51 Å | 0.000
2: H15-N1-C2-O3 12°; N1-C2-O3-H17 179°; C2-C4-C5-O6 1°; C4-C5-C7-C8 92°; C5-C7-C8-C9 61°; hydrogen bond O3-H···O6 1.51 Å | 0.000
3: H15-N1-C2-O3 8°; N1-C2-O3-H17 179°; C2-C4-C5-O6 -1°; C4-C5-C7-C8 -89°; C5-C7-C8-C9 -59°; hydrogen bond O3-H···O6 1.51 Å | 0.003
4: H15-N1-C2-O3 -173°; N1-C2-O3-H17 -179°; C2-C4-C5-O6 0°; C4-C5-C7-C8 103°; C5-C7-C8-C9 174°; hydrogen bond O3-H···O6 1.48 Å | 0.069

N/C(O)=C\C(=O)Cc1ccc(F)cc1

1: H15-N1-C2-O3 180°; N1-C2-O3-H17 179°; C2-C4-C5-O6 1°; C4-C5-C7-C8 90°; C5-C7-C8-C9 61°; hydrogen bond N1-H···O6 1.85 Å | 0.000
2: H15-N1-C2-O3 -179°; N1-C2-O3-H17 180°; C2-C4-C5-O6 0°; C4-C5-C7-C8 48°; C5-C7-C8-C9 -119°; hydrogen bond N1-H···O6 1.86 Å | 0.008
3: H15-N1-C2-O3 179°; N1-C2-O3-H17 -180°; C2-C4-C5-O6 -1°; C4-C5-C7-C8 58°; C5-C7-C8-C9 65°; hydrogen bond N1-H···O6 1.86 Å | 0.008
4: H15-N1-C2-O3 173°; N1-C2-O3-H17 16°; C2-C4-C5-O6 -3°; C4-C5-C7-C8 88°; C5-C7-C8-C9 65°; hydrogen bond N1-H···O6 1.84 Å | 0.134
5: H15-N1-C2-O3 173°; N1-C2-O3-H17 17°; C2-C4-C5-O6 -2°; C4-C5-C7-C8 86°; C5-C7-C8-C9 69°; hydrogen bond N1-H···O6 1.84 Å | 0.135